# Conformers (calculated, isolated molecules, atoms numbered as in the SMILES, hydrogens last, machine-learned potential, ±0.004 eV)

## C#C[C@H]1Cc2ncncc2[C@H](O[C@]2(C)CCCS2)C[C@H]1P(C)C

| conformer | shape | relative energy (eV) |
| --- | --- | --- |
| 1 | C10-C11-O12-C13 114°; C11-O12-C13-C14 -66°; C19-C20-P21-C22 34° | 0.000 |
| 2 | C10-C11-O12-C13 107°; C11-O12-C13-C14 -67°; C19-C20-P21-C22 161° | 0.068 |
| 3 | C10-C11-O12-C13 102°; C11-O12-C13-C14 -63°; C19-C20-P21-C22 -168° | 0.129 |
| 4 | C10-C11-O12-C13 133°; C11-O12-C13-C14 -174°; C19-C20-P21-C22 34° | 0.146 |
| 5 | C10-C11-O12-C13 134°; C11-O12-C13-C14 -174°; C19-C20-P21-C22 -78° | 0.155 |

## C#C[C@H]1Cc2ncncc2[C@H](O[C@@]2(C)CCCS2)C[C@H]1P(C)C

| conformer | shape | relative energy (eV) |
| --- | --- | --- |
| 1 | C10-C11-O12-C13 111°; C11-O12-C13-C14 174°; C19-C20-P21-C22 -177° | 0.000 |
| 2 | C10-C11-O12-C13 65°; C11-O12-C13-C14 45°; C19-C20-P21-C22 179° | 0.032 |
| 3 | C10-C11-O12-C13 76°; C11-O12-C13-C14 161°; C19-C20-P21-C22 -174° | 0.034 |
| 4 | C10-C11-O12-C13 108°; C11-O12-C13-C14 174°; C19-C20-P21-C22 64° | 0.057 |
| 5 | C10-C11-O12-C13 66°; C11-O12-C13-C14 46°; C19-C20-P21-C22 63° | 0.075 |